## Electron affinities of radicals, computed (gas phase, 298.15 K, from a machine-learned potential, ±2 kJ/mol)

radical: anion; electron affinity (kJ/mol)
[NH]C1NCCC1(Cl)CO: [NH-]C1NCCC1(Cl)CO; 198
NC1[N]CCC1(Cl)CO: NC1[N-]CCC1(Cl)CO; 169
NC1NCCC1(Cl)C[O]: NC1NCCC1(Cl)C[O-]; 241